Calculated torsional energies of C=C(C)/C=[N+](/C)[O-] (gas phase, the rest relaxed at each angle, atoms numbered as in the SMILES, hydrogens last, ±0.004 eV):

C1-C2-C4-N5 angle (degrees)	torsional energy (eV)
0	0.050
60	0.214
120	0.154
180	0.085
240	0.154
300	0.214